## Effects of one substituent, calculated (gas phase, 298.15 K, from a machine-learned potential, ±0.02 eV)

### Bond dissociation enthalpy

| substituent | molecule | product | bond dissociation enthalpy (eV) |
| --- | --- | --- | --- |
| cyclopropyl | Fc1ccccc1C1CC1 | Fc1cc[c]cc1C1CC1 + [H] | 4.892 |
| vinyl | C=Cc1ccccc1F | C=Cc1c[c]ccc1F + [H] | 4.921 |
| phenyl | Fc1ccccc1-c1ccccc1 | Fc1cc[c]cc1-c1ccccc1 + [H] | 4.922 |
| acetyl | CC(=O)c1ccccc1F | CC(=O)c1c[c]ccc1F + [H] | 4.930 |
| bromo | Fc1ccccc1Br | Fc1cc[c]cc1Br + [H] | 4.931 |
| chloro | Fc1ccccc1Cl | Fc1cc[c]cc1Cl + [H] | 4.933 |
| fluoro | Fc1ccccc1F | Fc1c[c]ccc1F + [H] | 4.936 |
| methylsulfonyl | CS(=O)(=O)c1ccccc1F | CS(=O)(=O)c1c[c]ccc1F + [H] | 4.949 |

### Deprotonation enthalpy

| substituent | molecule | product | deprotonation enthalpy (eV) |
| --- | --- | --- | --- |
| nitro | NCc1cccc(C(=O)C[N+](=O)[O-])c1 | NCc1cccc(C(=O)[CH-][N+](=O)[O-])c1 | 14.339 |
| carbamoyl | NCc1cccc(C(=O)CC(N)=O)c1 | NCc1cccc(C(=O)[CH-]C(N)=O)c1 | 14.550 |
| phenyl | NCc1cccc(C(=O)Cc2ccccc2)c1 | NCc1cccc(C(=O)[CH-]c2ccccc2)c1 | 14.935 |
| mercapto | NCc1cccc(C(=O)CS)c1 | NCc1cccc(C(=O)[CH-]S)c1 | 15.099 |
| bromo | NCc1cccc(C(=O)CBr)c1 | NCc1cccc(C(=O)[CH-]Br)c1 | 15.170 |
| chloro | NCc1cccc(C(=O)CCl)c1 | NCc1cccc(C(=O)[CH-]Cl)c1 | 15.170 |
| isopropyl | CC(C)CC(=O)c1cccc(CN)c1 | CC(C)[CH-]C(=O)c1cccc(CN)c1 | 15.508 |
| ethyl | CCCC(=O)c1cccc(CN)c1 | CC[CH-]C(=O)c1cccc(CN)c1 | 15.551 |

### Proton affinity

| substituent | molecule | product | proton affinity (eV) |
| --- | --- | --- | --- |
| H | COC(=S)CCl | C[OH+]C(=S)CCl | 7.593 |
| methoxycarbonyl | COC(=O)COC(=S)CCl | COC(=O)C[OH+]C(=S)CCl | 7.778 |
| vinyl | C=CCOC(=S)CCl | C=CC[OH+]C(=S)CCl | 7.824 |
| dimethylphosphino | CP(C)COC(=S)CCl | CP(C)C[OH+]C(=S)CCl | 7.856 |
| 2-furyl | S=C(CCl)OCc1ccco1 | S=C(CCl)[OH+]Cc1ccco1 | 7.921 |
| methoxymethyl | COCCOC(=S)CCl | COCC[OH+]C(=S)CCl | 7.955 |